**Proton affinities of CC(=O)NCSC(C)=O (calculated, isolated molecules, 298.15 K, machine-learned potential, ±2 kJ/mol)**

| ion formed | atom | proton affinity (kJ/mol) |
| --- | --- | --- |
| CC(=O)SCNC(C)=[OH+] | O | 913.7 |